A distorted molecule: calculated forces (eV/Å, ±0.009) and positions (Å); atoms in the order of the SMILES, hydrogens last

**CC(=O)O[C@H]1NC(=O)[C@@H]1P(C)C**

Energy above the relaxed shape: 1.60 eV

24
forces, positions
C -0.02 0.02 0.02 2.63 -0.71 -3.33
C 0.02 -0.02 -0.03 1.69 0.14 -2.52
O 0.00 0.00 0.01 1.31 1.24 -2.81
O -0.01 0.00 0.02 1.30 -0.50 -1.40
C 0.04 0.06 0.05 0.41 0.27 -0.59
N 0.00 0.01 -0.03 -0.90 0.45 -1.15
C 0.01 0.01 0.01 -1.56 -0.27 -0.18
O -0.01 -0.02 0.01 -2.72 -0.50 0.03
C -0.12 -0.16 0.06 -0.22 -0.58 0.53
P 0.18 1.29 -0.30 -0.01 0.04 2.26
C 3.16 -6.51 0.16 -1.38 -0.73 3.05
C 0.60 0.76 -0.53 -0.97 1.60 2.16
H 0.01 0.00 0.01 3.43 -1.08 -2.70
H 0.00 0.00 0.00 2.08 -1.57 -3.71
H 0.00 0.00 0.00 3.02 -0.13 -4.15
H -0.01 0.00 0.00 0.91 1.19 -0.30
H 0.01 -0.01 0.02 -1.22 1.07 -1.88
H -0.02 0.00 0.01 0.07 -1.63 0.47
H -0.48 0.90 1.85 -1.41 -0.69 4.09
H -2.26 0.36 -1.08 -2.21 -1.02 2.53
H -1.06 3.19 -0.20 -0.89 -2.06 3.11
H 0.02 -0.05 0.00 -1.02 2.03 3.16
H -0.11 0.23 -0.02 -0.46 2.32 1.52
H 0.06 -0.06 -0.01 -1.99 1.44 1.79